Enthalpies of isomers (calculated, gas phase, 298.15 K, ±2 kJ/mol)

**C10H14N2O**

isomer,enthalpy above the lowest of these (kJ/mol)
CC(=O)N[C@H]1C=CCC[C@H]1CC#N,0
COc1ccc(N2C[C@H]2CN)cc1,180

**C8H13NO2**

isomer,enthalpy above the lowest of these (kJ/mol)
C#CCC[C@H](CN)CC(=O)O,0
COC[C@H]1C[C@@H]1/C=C/C(N)=O,13
CO[C@H]1C[C@@H]1/C=C\NC(C)=O,23